Reaction thermochemistry, calculated (isolated molecules, 298.15 K, ±0.6 kcal/mol)

| reaction | type | ΔH (kcal/mol) | Gibbs energy of reaction (kcal/mol) |
| --- | --- | --- | --- |
| CCN1CCC(C2CC2)C1 + [H][H] (hydrogen) ⇌ CCN1CCC(C(C)C)C1 | opening of the three-membered ring with hydrogen | -37.6 | -29.5 |
| CCN1CCC(C=O)C1 + C#N (hydrogen cyanide) ⇌ CCN1CCC(C(O)C#N)C1 | addition of hydrogen cyanide to the carbonyl group | -15.1 | -3.2 |
| CCN1CCC(CN)C1 + ClCl (chlorine) ⇌ CCN1CCC(C(N)Cl)C1 + Cl (hydrogen chloride) | chlorination of a saturated carbon | -37.5 | -36.7 |
| CCN1CCC(CO)C1 + C (methane) ⇌ CCN1CCC(C)C1 + CO (methanol) | exchange of groups with methane | 8.6 | 5.7 |